Geometry of NC(=O)c1cccc(/N=N/[C@@]2(C=O)CCC[C@H]3COC[C@H]32)c1, C16H19N3O3, calculated (gas phase, Å, at the energy minimum):

Rotational constants (GHz): 0.658, 0.123, 0.117

41
NC(=O)c1cccc(/N=N/[C@@]2(C=O)CCC[C@H]3COC[C@H]32)c1 C16H19N3O3
H -3.7739 -0.2730 -2.2679
H 1.2584 0.8825 -2.2622
H 6.0576 1.2570 3.3500
H 3.8145 -2.6741 3.8410
C -1.0619 -0.6275 -2.4579
O -3.9873 0.4701 0.2714
C -3.2331 0.5938 -2.6585
C 3.2145 -2.1634 3.1019
H 3.2605 0.6472 1.1881
C -4.0242 1.6567 -0.5186
H -1.4117 1.7075 0.0573
O 5.7698 -1.1601 3.6958
N 0.0513 -0.6086 -0.3048
H -1.5613 -1.5097 -2.0527
C 2.0089 -2.6961 2.6544
C 1.2601 -2.0332 1.6928
H -4.9999 1.7054 -1.0006
C -1.9957 0.1154 -3.4059
H -0.1686 -0.9820 -2.9778
H -2.2936 -0.0725 1.3232
C -2.6532 -0.0375 0.2945
C -1.8149 0.9115 -0.5720
H -3.8971 2.5385 0.1173
C 1.7329 -0.8255 1.1808
H 4.4931 1.5252 2.6961
C 3.6757 -0.9490 2.6006
H -2.5395 2.4881 -1.8778
H 0.3246 -2.4333 1.3318
C 0.3392 1.3060 -1.8199
C 4.9799 -0.4327 3.1254
H -1.4781 0.9711 -3.8485
N 1.0571 -0.0581 0.1845
C 2.9277 -0.2801 1.6342
H -2.2777 -0.5432 -4.2276
H -3.9128 1.1133 -3.3354
H -2.6622 -1.0566 -0.0966
O 0.1335 2.4928 -1.8299
H 1.6547 -3.6337 3.0578
C -0.6320 0.2582 -1.2857
N 5.2381 0.8875 2.9020
C -2.8733 1.5221 -1.5007